# Calculated conformers (gas phase, atoms numbered as in the SMILES, hydrogens last, ±0.004 eV)

## O=C(C[C@@H]1NC[C@@H]2NCO[C@H]2N1)c1ccc2ccccc2c1

| conformer | shape | energy above the lowest (eV) |
| --- | --- | --- |
| 1 | O1-C2-C3-C4 2°; C2-C3-C4-N5 -67°; O1-C2-C13-C14 178°; C3 on C4 axial; N8 on C7 equatorial; O10 on C11 equatorial | 0.000 |
| 2 | O1-C2-C3-C4 6°; C2-C3-C4-N5 -69°; O1-C2-C13-C14 176°; hydrogen bond N5-H···O1 2.25 Å | 0.015 |
| 3 | O1-C2-C3-C4 3°; C2-C3-C4-N5 -66°; O1-C2-C13-C14 -177°; hydrogen bond N5-H···O1 2.23 Å | 0.017 |
| 4 | O1-C2-C3-C4 85°; C2-C3-C4-N5 -73°; O1-C2-C13-C14 8° | 0.027 |
| 5 | O1-C2-C3-C4 7°; C2-C3-C4-N5 -174°; O1-C2-C13-C14 176° | 0.058 |

## O=C(C[C@@H]1NC[C@H]2NCO[C@H]2N1)c1ccc2ccccc2c1

| conformer | shape | energy above the lowest (eV) |
| --- | --- | --- |
| 1 | O1-C2-C3-C4 114°; C2-C3-C4-N5 -51°; O1-C2-C13-C14 -15°; C3 on C4 equatorial; N8 on C7 equatorial; O10 on C11 axial | 0.000 |
| 2 | O1-C2-C3-C4 0°; C2-C3-C4-N5 -176°; O1-C2-C13-C14 -1°; hydrogen bond N12-H···O1 2.23 Å | 0.001 |
| 3 | O1-C2-C3-C4 1°; C2-C3-C4-N5 -177°; O1-C2-C13-C14 -1°; hydrogen bond N12-H···O1 2.21 Å | 0.017 |
| 4 | O1-C2-C3-C4 -3°; C2-C3-C4-N5 -174°; O1-C2-C13-C14 -179°; hydrogen bond N12-H···O1 2.23 Å | 0.024 |
| 5 | O1-C2-C3-C4 4°; C2-C3-C4-N5 -67°; O1-C2-C13-C14 178°; hydrogen bond N5-H···O1 2.23 Å | 0.044 |